Enthalpies of isomers, computed (isolated molecules, 298.15 K)

C15H23BN4O4 (±4 kJ/mol):

isomer	enthalpy above the lowest of these (kJ/mol)
C#C[C@]12O[C@H](NO)C[C@@H]1CCCCC[C@H]2Nc1cnc(B(O)O)[nH]1	301
NCc1ccnc(NCB(O)O)c1CC(=O)[C@H]1CCC[C@H]1/C=N/O	109
CC[C@H]1C[C@H](NC(=O)[C@@H]2c3nc(C)nnc3[C@@H](B(O)O)[C@H]2C)CO1	0

C6H8O4 (±0.8 kJ/mol):

isomer	enthalpy above the lowest of these (kJ/mol)
CO[C@H]1C(=O)OC[C@H]1C=O	1
CO[C@H]1C(=O)OC[C@@H]1C=O	0